Calculated bonds broken and formed (isolated molecules, 298.15 K, bond dissociation enthalpies in kcal/mol, ±0.5 kcal/mol):

C=CC=COC(C)=O + [H][H] → C=C + C=COC(C)=O; broken C-C in C=CC=COC(C)=O 118.4, H-H in [H][H] 104.1; formed C-H in C=C 110.5, C-H in C=COC(C)=O 114.1; ΔH 222.5 - 224.6 = -2.1 kcal/mol